## Vibrations, computed (gas phase, harmonic)

### CC(C)[C@H](C)[C@]12C[C@H](NO)C[C@H]1C[C@H](C=O)N2, C13H24N2O2

Frequencies (harmonic, cm-1): 46, 59, 62, 85, 92, 107, 121, 159, 206, 213, 239, 241, 262, 263, 285, 300, 305, 311, 334, 340, 397, 417, 439, 469, 480, 561, 578, 616, 636, 658, 718, 750, 786, 819, 875, 888, 899, 907, 921, 925, 933, 959, 973, 982, 991, 1011, 1021, 1029, 1043, 1059, 1081, 1103, 1114, 1131, 1144, 1154, 1177, 1197, 1200, 1208, 1223, 1231, 1260, 1274, 1287, 1298, 1318, 1336, 1337, 1340, 1348, 1356, 1361, 1367, 1383, 1388, 1405, 1414, 1420, 1421, 1426, 1475, 1483, 1489, 1490, 1497, 1503, 1506, 1510, 1518, 1525, 1530, 1772, 2942, 2995, 2997, 3009, 3024, 3028, 3031, 3038, 3044, 3044, 3051, 3075, 3097, 3100, 3104, 3107, 3107, 3109, 3114, 3124, 3126, 3470, 3542, 3840
Zero-point energy: 230.0 kcal/mol
Entropy at 298.15 K (vibrations below 60 cm^-1 counted as 60): 562.1 J/(mol K)
Rotational constants (GHz): 0.554, 0.370, 0.269

### CC(C)[C@H](C)[C@]12C[C@H](NO)C[C@@H]1C[C@H](C=O)N2, C13H24N2O2

Frequencies (harmonic, cm-1): 45, 58, 69, 92, 104, 133, 142, 172, 210, 233, 242, 257, 263, 264, 304, 314, 322, 338, 351, 368, 387, 409, 434, 490, 511, 531, 563, 591, 608, 672, 690, 742, 801, 810, 821, 838, 893, 903, 913, 923, 942, 965, 972, 992, 1006, 1009, 1014, 1043, 1065, 1075, 1086, 1096, 1109, 1131, 1146, 1164, 1168, 1181, 1187, 1212, 1219, 1226, 1267, 1277, 1290, 1302, 1308, 1325, 1338, 1341, 1351, 1362, 1368, 1385, 1394, 1402, 1403, 1407, 1419, 1423, 1447, 1458, 1484, 1492, 1495, 1496, 1504, 1508, 1509, 1520, 1521, 1534, 1776, 2941, 2953, 3014, 3022, 3022, 3034, 3037, 3045, 3048, 3050, 3057, 3092, 3093, 3100, 3102, 3107, 3111, 3116, 3136, 3142, 3158, 3462, 3532, 3835
Zero-point energy: 230.4 kcal/mol
Entropy at 298.15 K (vibrations below 60 cm^-1 counted as 60): 551.7 J/(mol K)
Rotational constants (GHz): 0.676, 0.372, 0.283

### CC(C)[C@H](C)[C@]12C[C@@H](NO)C[C@H]1C[C@H](C=O)N2, C13H24N2O2

Frequencies (harmonic, cm-1): 46, 55, 68, 77, 107, 110, 152, 185, 218, 223, 240, 252, 268, 283, 290, 309, 315, 336, 342, 349, 398, 408, 414, 456, 522, 570, 587, 608, 654, 707, 733, 755, 783, 793, 840, 870, 892, 917, 924, 933, 948, 957, 966, 977, 985, 1007, 1019, 1032, 1049, 1055, 1079, 1087, 1112, 1123, 1138, 1154, 1168, 1191, 1202, 1207, 1224, 1233, 1271, 1279, 1297, 1303, 1328, 1334, 1337, 1343, 1344, 1349, 1362, 1368, 1381, 1388, 1393, 1406, 1413, 1420, 1426, 1467, 1480, 1492, 1497, 1500, 1506, 1512, 1520, 1520, 1529, 1532, 1771, 2942, 2972, 2994, 3028, 3031, 3036, 3043, 3046, 3054, 3061, 3069, 3075, 3098, 3105, 3106, 3108, 3109, 3114, 3117, 3121, 3128, 3479, 3550, 3843
Zero-point energy: 230.4 kcal/mol
Entropy at 298.15 K (vibrations below 60 cm^-1 counted as 60): 553.2 J/(mol K)
Rotational constants (GHz): 0.613, 0.393, 0.311

### CC(C)[C@H](C)O[C@]1(O)CS[C@H](OC(=O)[C@@]2(F)CCN2)C[C@@H]1N, C14H25FN2O4S

Frequencies (harmonic, cm-1): 19, 25, 36, 47, 52, 67, 75, 111, 124, 136, 164, 191, 211, 216, 224, 227, 239, 243, 251, 278, 285, 316, 324, 352, 357, 363, 370, 380, 403, 409, 438, 456, 478, 499, 522, 527, 576, 589, 611, 655, 684, 744, 766, 771, 780, 796, 798, 840, 856, 869, 890, 914, 926, 938, 948, 961, 968, 975, 983, 997, 1019, 1025, 1047, 1058, 1084, 1099, 1130, 1136, 1139, 1150, 1161, 1163, 1190, 1205, 1211, 1215, 1221, 1222, 1245, 1252, 1261, 1267, 1307, 1317, 1331, 1336, 1352, 1357, 1366, 1384, 1391, 1401, 1403, 1409, 1413, 1418, 1428, 1436, 1464, 1472, 1481, 1491, 1496, 1498, 1510, 1515, 1519, 1532, 1669, 1797, 3021, 3027, 3035, 3041, 3044, 3058, 3062, 3065, 3078, 3098, 3104, 3110, 3114, 3115, 3118, 3122, 3125, 3126, 3139, 3144, 3167, 3518, 3548, 3608, 3739
Zero-point energy: 249.6 kcal/mol
Entropy at 298.15 K (vibrations below 60 cm^-1 counted as 60): 668.4 J/(mol K)
Rotational constants (GHz): 0.522, 0.134, 0.123